Calculated bond dissociation enthalpies of Fc1ccc(-c2nccc(C3CC3)n2)cc1 (isolated molecules, 298.15 K, ±0.03 eV)

bond: radicals formed; bond dissociation enthalpy (eV)
C-F: [F] + [c]1ccc(-c2nccc(C3CC3)n2)cc1; 5.505
C-C: Fc1cc[c]cc1 + [c]1nccc(C2CC2)n1; 5.139
C-C: Fc1ccc(-c2n[c]ccn2)cc1 + [CH]1CC1; 4.823
C-H: Fc1[c]cc(-c2nccc(C3CC3)n2)cc1 + [H]; 4.991
C-H: Fc1c[c]c(-c2nccc(C3CC3)n2)cc1 + [H]; 4.941
C-H: Fc1ccc(-c2n[c]cc(C3CC3)n2)cc1 + [H]; 4.612
C-H: Fc1ccc(-c2nc[c]c(C3CC3)n2)cc1 + [H]; 4.974
C-H: Fc1ccc(-c2nccc([C]3CC3)n2)cc1 + [H]; 4.444
C-H: Fc1ccc(-c2nccc(C3[CH]C3)n2)cc1 + [H]; 4.790